Computed geometry (isolated molecules, Å, at the energy minimum)

**C=C[C@H]([SiH3])OC/C=C\OC(F)(F)F, C7H11F3O2Si**

Rotational constants (GHz): 1.432, 0.221, 0.213

24
C7H11F3O2Si
F -1.3571 0.5717 -5.0589
O -0.5085 -0.0053 0.9548
H 3.2109 -0.9999 1.7136
C -0.2084 -0.4234 -0.3684
H 0.4204 -2.1015 2.3634
F -1.7178 2.3550 -3.9263
H -0.4878 2.1694 3.0861
H 0.2174 -1.4325 -0.3518
C -0.8385 1.3729 -4.1259
C 0.6461 0.0052 1.7936
C 1.1664 -1.3717 2.0647
O -0.5476 0.7099 -2.9915
H 2.7841 -2.7078 2.2758
H 0.5315 0.2454 -0.8167
C 2.4538 -1.7139 2.0119
F 0.2790 1.8927 -4.5915
C -1.4789 -0.4112 -1.1443
H 1.2936 1.0312 4.2546
H -2.3442 -0.8759 -0.6949
C -1.6286 0.1177 -2.3500
Si 0.1062 0.8568 3.3960
H 1.4400 0.6055 1.3269
H -0.8792 0.0031 4.0857
H -2.5526 0.1067 -2.9069

**O=C(O[C@H]1C[C@H]2CCCS[C@@H]2[C@@H](Br)C1)[C@@]12CCN[C@H]1CCOC2, C17H26BrNO3S**

Rotational constants (GHz): 0.348, 0.096, 0.080

49
C17H26BrNO3S
H -3.2128 2.1064 1.3915
O 0.1591 -0.4624 0.9202
C 3.0371 0.4092 -2.0694
H -3.8440 1.8578 3.0134
H 0.2694 -1.1708 -1.0096
C 0.8108 -0.4778 -0.3639
C -0.9522 -1.4390 3.2138
O -1.1154 -2.7558 2.7089
C 2.2230 -0.9648 -0.1090
C 3.6959 1.9754 -4.2245
H -2.4526 -4.2221 2.3871
H 3.5542 1.1137 -1.4083
H -1.0627 1.6119 2.3269
H -1.8131 1.0634 3.8219
C 3.0172 -0.9607 -1.4041
H 2.7046 -0.3038 0.6145
Br 4.8281 -1.5778 -1.0046
H -3.1793 -2.4225 0.8648
H -3.4623 -0.8727 3.4606
H 1.7203 1.6711 -4.9952
S 3.9614 0.2924 -3.6263
C -3.2721 1.3933 2.2112
H -1.3387 -1.3717 4.2388
H 2.2056 -1.9673 0.3153
N -3.9626 0.1674 1.7569
C -1.8572 0.9892 2.7345
H 1.1200 0.1862 -2.9853
O -1.8311 -0.5787 -0.1081
C 2.2261 2.3473 -4.3030
H 4.2341 2.6697 -3.5756
H -0.2037 1.2357 -1.1631
H 0.1150 -1.2393 3.2198
C -1.7335 -0.4852 2.3257
H -4.4394 -2.6484 2.0856
H 2.0422 2.9937 -2.2608
H 4.1683 2.0047 -5.2057
H 1.2848 1.6009 -0.2814
H 2.6265 -1.6998 -2.1032
H 0.5137 2.5918 -3.0230
C 0.8190 0.9024 -0.9839
C 1.5571 2.2815 -2.9376
H -3.8207 0.0771 0.7587
H 2.1342 3.3586 -4.7051
C -1.1815 -0.5358 0.9097
H -2.8032 -3.2106 3.7991
C -2.4672 -3.1992 2.7546
C -3.2104 -0.9032 2.3907
C 1.5976 0.8952 -2.2987
C -3.4097 -2.3266 1.9253

**O=C(O[C@H]1C[C@H]2CCCS[C@@H]2[C@@H](Br)C1)[C@@]12CCN[C@@H]1CCOC2, C17H26BrNO3S**

Rotational constants (GHz): 0.358, 0.092, 0.077

49
C17H26BrNO3S
H 0.3076 0.1017 -3.0412
H -1.5598 -3.9622 0.3010
H -0.7074 3.0226 -1.1951
H -1.6005 -5.7750 -1.5351
H -1.3819 -1.4884 -0.1135
H 1.7207 5.3196 2.2168
C -0.1009 2.6890 0.8631
C 0.2332 -2.0448 -2.9276
H 1.3154 -2.1506 -2.9979
C -0.0603 -5.4609 -0.0536
H 0.6783 3.1449 3.9562
C -1.4160 2.4226 1.6223
H 0.0937 5.3839 1.5788
H -1.9696 1.5740 1.2251
H -0.9297 4.4128 -0.1268
H 1.3905 -0.5227 -0.9034
H -1.2297 -0.5433 -2.4700
C -0.2912 -1.5840 -0.1003
H -0.1527 -3.8237 1.3393
H 1.2038 -3.0473 -0.5844
C -0.1462 -0.6654 -2.4155
H 2.6792 4.6526 0.1203
C -0.2686 3.5745 -0.3688
H 1.0243 -5.5654 0.0129
H 1.7501 2.8664 1.9585
C -0.4670 -4.0418 0.3167
H 0.0464 -1.4531 0.9283
C -0.9344 2.2314 3.0501
S 0.2116 -4.7611 -2.7220
H -0.5039 1.2294 3.1671
Br -0.3916 -2.1962 -4.7735
C 0.5020 1.3456 0.4812
H -2.0466 3.3109 1.5638
H 1.5384 5.9439 -0.2765
H -0.5020 -6.1618 0.6583
C 0.3022 -0.5028 -0.9772
O 1.4096 0.7959 1.0538
O -0.1499 0.7994 -0.5611
H -1.4291 -3.1219 -2.1118
H -0.2072 -6.8363 -1.7240
N 0.0536 3.3013 3.1785
C 1.6237 4.9251 0.1100
C -0.3351 -3.1615 -2.0621
H -1.7291 2.3547 3.7843
C 1.0376 4.8421 1.5136
C 0.7960 3.3951 1.9108
C -0.5124 -5.8259 -1.4561
C 0.1106 -2.9691 -0.6042
O 0.9944 4.0261 -0.8091

**C=C(C)C1=C[C@H](CC)C1, C9H14**

Rotational constants (GHz): 3.841, 0.826, 0.722

23
C9H14
H 2.6896 1.7593 0.6554
C -1.9104 -0.9858 2.2500
C -0.2559 -0.4536 -1.3480
H -1.6940 0.0085 2.6422
H -1.1462 -1.6594 2.6395
H 3.6891 1.1136 -0.6432
H 1.7878 1.4239 -2.2549
H 0.7924 2.0670 -0.9590
C 2.8603 1.7865 -0.4210
C 1.6070 1.3717 -1.1783
C -2.9591 -1.3029 0.0089
H -2.8793 -1.3043 2.6277
H 1.9361 -0.7532 -1.0722
H -0.7742 0.3317 -1.8999
C -0.6472 -0.5871 0.1103
H -0.2787 -1.3773 -1.9264
H 3.1694 2.7969 -0.6838
H 0.9863 -0.1207 1.5596
C -1.8912 -0.9755 0.7502
H -2.9123 -1.2828 -1.0715
C 0.5699 -0.2285 0.5667
C 1.1541 -0.0318 -0.8192
H -3.8934 -1.5962 0.4668

**C=C[C@H](OC/C=C/C=O)c1ccc(C#N)cc1, C14H13NO2**

Rotational constants (GHz): 0.731, 0.213, 0.186

30
C14H13NO2
O -1.3701 -0.4130 5.5375
H -0.7744 -1.0341 3.0261
C -1.0323 0.4900 -1.1518
C 0.2499 -0.0290 -1.3354
H -1.1371 -4.1233 -0.4555
C -0.4858 0.0939 4.8845
C -0.1784 -0.2653 3.4961
C 0.0568 -2.4540 -0.8801
H -1.6635 0.0778 -0.3766
H 1.2486 1.9378 -3.9190
C 1.2216 0.0961 1.4463
H 1.1111 1.0195 0.8635
H 1.8079 -1.2812 -0.5948
C 0.6161 1.5280 -3.1452
H 0.1573 0.8820 5.3186
C -1.4903 1.5244 -1.9506
C -1.1369 3.1142 -3.7827
C 1.0670 0.4960 -2.3308
N -1.5221 3.9785 -4.4507
H 0.2007 -2.7194 -1.9207
H 2.0648 0.1010 -2.4709
H 2.2847 -0.1772 1.4148
C -0.6643 2.0438 -2.9526
H -0.8286 -2.9653 0.9580
C 0.7220 -1.1755 -0.4611
C -0.6778 -3.2212 -0.0798
O 0.4373 -0.9375 0.9012
H 1.3821 1.1240 3.3701
H -2.4806 1.9326 -1.8115
C 0.8141 0.3565 2.8531

**C=C[C@H](OC/C=C\C=O)c1ccc(C#N)cc1, C14H13NO2**

Rotational constants (GHz): 1.226, 0.178, 0.161

30
C14H13NO2
H 4.0672 -2.2036 -1.4133
C 1.0731 -0.7657 -0.6954
H -4.1020 3.4636 0.2872
H -1.7512 0.7814 1.8051
H -2.6676 1.8296 -0.7473
C 0.3542 -0.1332 0.4723
C -0.0249 -1.1762 1.4872
C -1.3897 1.3706 0.9579
H -3.9034 4.1708 2.6170
H 0.6582 -1.6510 -3.9446
H 2.8507 -1.1262 0.4524
C 3.0574 -1.8461 -1.5512
H -0.5454 -0.5455 -2.0763
N 3.7016 -3.1316 -4.7474
C -2.5137 2.0897 0.2927
C 2.3732 -1.2374 -0.5123
C 0.4575 -0.9170 -1.9343
C 3.1340 -2.6250 -3.8739
C 1.1324 -1.5315 -2.9813
C -3.1821 3.4139 2.2686
H 1.0409 -0.3696 3.1132
H -0.6604 2.0798 1.3643
C 0.3965 -1.1599 2.7495
H -0.6788 -1.9628 1.1266
C 2.4331 -1.9963 -2.7920
C -3.3152 2.9993 0.8661
H 0.1085 -1.9287 3.4514
O -0.7862 0.5434 -0.0234
O -2.3442 2.9734 3.0306
H 1.0262 0.5918 0.9505